# Reaction thermochemistry, computed (gas phase, 298.15 K, ±3 kJ/mol)

reaction,type,heat of reaction (kJ/mol),ΔG (kJ/mol),log10 K
CC(C)c1ccc(B(O)O)o1 + C (methane) → CC (ethane) + CCc1ccc(B(O)O)o1,exchange of groups with methane,18,12,-2.2
CC(C)c1ccc(B(O)O)o1 + O[N+](=O)[O-] (nitric acid) → CC(C)c1cc([N+](=O)[O-])c(B(O)O)o1 + O (water),nitration of the aromatic ring with nitric acid,-125,-116,20.3
CC(C)c1ccc(B(O)O)o1 + ClCl (chlorine) → CC(C)(Cl)c1ccc(B(O)O)o1 + Cl (hydrogen chloride),chlorination of a saturated carbon,-129,-125,21.9
CC(C)c1ccc(B(O)O)o1 + ClCl (chlorine) → CC(C)c1cc(Cl)c(B(O)O)o1 + Cl (hydrogen chloride),chlorination of the aromatic ring,-113,-110,19.3
CC(C)c1ccc(CF)o1 + O[N+](=O)[O-] (nitric acid) → CC(C)c1cc([N+](=O)[O-])c(CF)o1 + O (water),nitration of the aromatic ring with nitric acid,-108,-102,17.9
CC(C)c1ccc(CF)o1 + ClCl (chlorine) → CC(C)c1ccc(C(F)Cl)o1 + Cl (hydrogen chloride),chlorination of a saturated carbon,-118,-115,20.2
CC(C)c1ccc(CF)o1 + ClCl (chlorine) → CC(C)c1cc(Cl)c(CF)o1 + Cl (hydrogen chloride),chlorination of the aromatic ring,-112,-110,19.3
CC(C)c1ccc(CF)o1 + ClCl (chlorine) → CC(C)c1oc(CF)cc1Cl + Cl (hydrogen chloride),chlorination of the aromatic ring,-111,-110,19.2
CC(C)c1ccc(N)o1 + ClCl (chlorine) → CC(C)c1oc(N)cc1Cl + Cl (hydrogen chloride),chlorination of the aromatic ring,-116,-114,19.9
CC(C)c1ccc(N)o1 + ClCl (chlorine) → CC(CCl)c1ccc(N)o1 + Cl (hydrogen chloride),chlorination of a saturated carbon,-121,-119,20.8
CC(C)c1ccc(N)o1 + C (methane) → CCC (propane) + Cc1ccc(N)o1,exchange of groups with methane,16,8,-1.4
CC(C)c1ccc(N)o1 + ClCl (chlorine) → CC(C)c1cc(Cl)c(N)o1 + Cl (hydrogen chloride),chlorination of the aromatic ring,-115,-113,19.8